**Geometry, calculated (gas phase, Å, at the energy minimum)**

CO[C@@]1(N(C)c2cccc3nc[nH]c23)COCC[C@@H]1CCO, C16H23N3O3:

45
CO[C@@]1(N(C)c2cccc3nc[nH]c23)COCC[C@@H]1CCO
C 2.699 1.263 0.346
O 1.953 0.053 0.284
C 0.721 -0.044 1.051
N 0.116 -1.315 0.776
C 0.831 -2.496 1.262
C -0.540 -1.546 -0.472
C -1.882 -1.903 -0.485
C -2.566 -2.203 -1.676
C -1.929 -2.166 -2.905
C -0.576 -1.823 -2.920
N 0.296 -1.708 -3.993
C 1.432 -1.358 -3.450
N 1.385 -1.246 -2.090
C 0.094 -1.529 -1.719
C 1.088 0.022 2.544
O -0.039 -0.140 3.370
C -0.966 0.915 3.172
C -1.420 1.019 1.725
C -0.216 1.151 0.790
C -0.605 1.429 -0.664
C -0.935 2.889 -0.890
O 0.251 3.649 -0.661
H 3.547 1.125 -0.321
H 3.085 1.454 1.348
H 2.121 2.123 0.007
H 0.792 -2.542 2.348
H 1.874 -2.528 0.934
H 0.322 -3.374 0.874
H -2.401 -1.951 0.463
H -3.612 -2.471 -1.623
H -2.449 -2.397 -3.823
H 2.342 -1.173 -3.996
H 2.066 -0.867 -1.450
H 1.554 0.994 2.741
H 1.802 -0.755 2.801
H -1.802 0.711 3.838
H -0.502 1.862 3.479
H -2.002 0.139 1.455
H -2.066 1.895 1.626
H 0.349 2.025 1.127
H 0.216 1.166 -1.333
H -1.465 0.827 -0.959
H -1.730 3.218 -0.212
H -1.284 3.029 -1.915
H 0.052 4.575 -0.806

Rotational constants (GHz): 0.406, 0.249, 0.227

CC#C/C=C(\c1ccco1)C1CC1, C12H12O:

25
CC#C/C=C(\c1ccco1)C1CC1
C -3.956 -1.678 -1.025
C -2.894 -0.983 -0.307
C -1.993 -0.416 0.269
C -0.982 0.273 0.988
C 0.338 0.291 0.695
C 0.924 -0.444 -0.413
C 0.449 -1.285 -1.381
C 1.572 -1.678 -2.168
C 2.647 -1.054 -1.627
O 2.279 -0.301 -0.563
C 1.294 1.087 1.513
C 1.669 2.475 1.064
C 0.857 2.276 2.314
H -3.540 -2.397 -1.728
H -4.570 -0.973 -1.583
H -4.602 -2.215 -0.332
H -1.312 0.828 1.856
H -0.575 -1.580 -1.506
H 1.577 -2.334 -3.020
H 3.693 -1.042 -1.871
H 2.112 0.511 1.925
H 1.151 2.860 0.199
H 2.702 2.774 1.156
H -0.180 2.570 2.279
H 1.341 2.435 3.265

Rotational constants (GHz): 0.939, 0.629, 0.389